# Computed conformers of CS(=O)(=O)CCc1cccc(S(C)(=O)=O)c1 (isolated molecules, atoms numbered as in the SMILES, hydrogens last, machine-learned potential, ±0.004 eV)

conformer: shape | energy above the lowest (eV)
1: C1-S2-C5-C6 86°; S2-C5-C6-C7 -62°; C5-C6-C7-C8 -71°; C10-C11-S12-C13 106° | 0.000
2: C1-S2-C5-C6 -85°; S2-C5-C6-C7 65°; C5-C6-C7-C8 -107°; C10-C11-S12-C13 90° | 0.009
3: C1-S2-C5-C6 178°; S2-C5-C6-C7 179°; C5-C6-C7-C8 -95°; C10-C11-S12-C13 -93° | 0.015
4: C1-S2-C5-C6 163°; S2-C5-C6-C7 67°; C5-C6-C7-C8 86°; C10-C11-S12-C13 -99° | 0.016
5: C1-S2-C5-C6 180°; S2-C5-C6-C7 -178°; C5-C6-C7-C8 89°; C10-C11-S12-C13 -86° | 0.045